Computed conformers of CC#C[C@H]1CC[C@@H](Oc2ccccc2)CC1 (gas phase, atoms numbered as in the SMILES, hydrogens last, machine-learned potential, ±0.4 kJ/mol)

conformer,shape,energy above the lowest (kJ/mol)
1,C6-C7-O8-C9 62°; C7-O8-C9-C10 -92°; C3 on C4 axial; O8 on C7 equatorial,0.0
2,C6-C7-O8-C9 -163°; C7-O8-C9-C10 1°,9.0
3,C6-C7-O8-C9 -165°; C7-O8-C9-C10 -176°,11.8
4,C6-C7-O8-C9 -165°; C7-O8-C9-C10 5°,11.8
5,C6-C7-O8-C9 -76°; C7-O8-C9-C10 177°,12.1